Vibrations, computed (isolated molecules, harmonic):

**OCC[C@]1(OCc2ccncn2)CC[C@@H]2COCC[C@H]2C1, C16H24N2O3**

Harmonic vibrations (cm^-1): 13, 22, 33, 47, 72, 109, 141, 154, 173, 195, 222, 242, 276, 296, 300, 322, 351, 370, 370, 397, 421, 430, 444, 479, 491, 504, 513, 517, 562, 576, 616, 638, 687, 721, 760, 782, 838, 842, 855, 861, 886, 904, 925, 938, 951, 985, 986, 997, 1007, 1012, 1023, 1030, 1040, 1049, 1078, 1084, 1089, 1110, 1121, 1123, 1134, 1144, 1168, 1178, 1184, 1204, 1206, 1212, 1218, 1249, 1263, 1277, 1282, 1291, 1294, 1300, 1310, 1323, 1333, 1336, 1351, 1366, 1380, 1384, 1392, 1393, 1396, 1399, 1409, 1410, 1421, 1425, 1465, 1474, 1480, 1487, 1488, 1497, 1501, 1506, 1508, 1511, 1533, 1605, 1631, 2961, 2976, 2985, 3002, 3003, 3027, 3028, 3031, 3034, 3042, 3047, 3071, 3076, 3081, 3085, 3086, 3096, 3099, 3102, 3110, 3178, 3192, 3221, 3773
Zero-point energy: 1032.4 kJ/mol
Entropy at 298.15 K (vibrations below 60 cm^-1 counted as 60): 580.2 J/(mol K)
Rotational constants (GHz): 0.486, 0.178, 0.148

**OCC[C@]1(OCc2ccncn2)CC[C@@H]2COCC[C@@H]2C1, C16H24N2O3**

Harmonic vibrations (cm^-1): 33, 41, 55, 61, 77, 95, 115, 161, 179, 204, 219, 243, 271, 286, 321, 332, 363, 365, 373, 388, 400, 415, 448, 471, 493, 498, 528, 557, 595, 622, 628, 635, 685, 727, 779, 788, 832, 840, 857, 879, 881, 886, 926, 928, 940, 963, 982, 990, 999, 1010, 1016, 1022, 1028, 1042, 1050, 1076, 1092, 1097, 1100, 1104, 1124, 1146, 1162, 1176, 1185, 1188, 1207, 1211, 1226, 1238, 1250, 1261, 1285, 1290, 1305, 1313, 1325, 1329, 1336, 1350, 1361, 1374, 1383, 1384, 1392, 1397, 1402, 1408, 1410, 1416, 1424, 1435, 1456, 1476, 1479, 1479, 1485, 1493, 1497, 1506, 1508, 1516, 1528, 1604, 1628, 2980, 2982, 3016, 3024, 3028, 3029, 3032, 3038, 3042, 3051, 3065, 3074, 3077, 3083, 3083, 3092, 3093, 3096, 3102, 3106, 3176, 3190, 3199, 3768
Zero-point energy: 1033.3 kJ/mol
Entropy at 298.15 K (vibrations below 60 cm^-1 counted as 60): 578.9 J/(mol K)
Rotational constants (GHz): 0.328, 0.316, 0.192